# Effects of one substituent (computed, gas phase, 298.15 K, from a machine-learned potential, ±0.5 kcal/mol)

## Bond dissociation enthalpy

{"substituent": "mercapto", "molecule": "Sc1ccncc1Cl", "product": "Sc1ccn[c]c1Cl + [H]", "bond_dissociation_enthalpy_kcal_per_mol": 108.2}
{"substituent": "amino", "molecule": "Nc1ccncc1Cl", "product": "Nc1ccn[c]c1Cl + [H]", "bond_dissociation_enthalpy_kcal_per_mol": 108.2}
{"substituent": "hydroxy", "molecule": "Oc1ccncc1Cl", "product": "Oc1ccn[c]c1Cl + [H]", "bond_dissociation_enthalpy_kcal_per_mol": 108.2}
{"substituent": "isopropyl", "molecule": "CC(C)c1ccncc1Cl", "product": "CC(C)c1ccn[c]c1Cl + [H]", "bond_dissociation_enthalpy_kcal_per_mol": 108.3}
{"substituent": "acetamido", "molecule": "CC(=O)Nc1ccncc1Cl", "product": "CC(=O)Nc1ccn[c]c1Cl + [H]", "bond_dissociation_enthalpy_kcal_per_mol": 108.3}
{"substituent": "methylthio", "molecule": "CSc1ccncc1Cl", "product": "CSc1ccn[c]c1Cl + [H]", "bond_dissociation_enthalpy_kcal_per_mol": 108.3}
{"substituent": "ethyl", "molecule": "CCc1ccncc1Cl", "product": "CCc1ccn[c]c1Cl + [H]", "bond_dissociation_enthalpy_kcal_per_mol": 108.4}
{"substituent": "dimethylamino", "molecule": "CN(C)c1ccncc1Cl", "product": "CN(C)c1ccn[c]c1Cl + [H]", "bond_dissociation_enthalpy_kcal_per_mol": 108.4}
{"substituent": "bromo", "molecule": "Clc1cnccc1Br", "product": "Clc1[c]nccc1Br + [H]", "bond_dissociation_enthalpy_kcal_per_mol": 108.4}
{"substituent": "phenyl", "molecule": "Clc1cnccc1-c1ccccc1", "product": "Clc1[c]nccc1-c1ccccc1 + [H]", "bond_dissociation_enthalpy_kcal_per_mol": 108.5}
{"substituent": "aminomethyl", "molecule": "NCc1ccncc1Cl", "product": "NCc1ccn[c]c1Cl + [H]", "bond_dissociation_enthalpy_kcal_per_mol": 108.5}
{"substituent": "tert-butyl", "molecule": "CC(C)(C)c1ccncc1Cl", "product": "CC(C)(C)c1ccn[c]c1Cl + [H]", "bond_dissociation_enthalpy_kcal_per_mol": 108.5}
{"substituent": "benzyl", "molecule": "Clc1cnccc1Cc1ccccc1", "product": "Clc1[c]nccc1Cc1ccccc1 + [H]", "bond_dissociation_enthalpy_kcal_per_mol": 108.5}
{"substituent": "carbamoyl", "molecule": "NC(=O)c1ccncc1Cl", "product": "NC(=O)c1ccn[c]c1Cl + [H]", "bond_dissociation_enthalpy_kcal_per_mol": 108.5}
{"substituent": "methyl", "molecule": "Cc1ccncc1Cl", "product": "Cc1ccn[c]c1Cl + [H]", "bond_dissociation_enthalpy_kcal_per_mol": 108.5}
{"substituent": "H", "molecule": "3-chloropyridine, Clc1cccnc1", "product": "Clc1[c]nccc1 + [H]", "bond_dissociation_enthalpy_kcal_per_mol": 108.5}
{"substituent": "hydroxymethyl", "molecule": "OCc1ccncc1Cl", "product": "OCc1ccn[c]c1Cl + [H]", "bond_dissociation_enthalpy_kcal_per_mol": 108.5}
{"substituent": "cyclopropyl", "molecule": "Clc1cnccc1C1CC1", "product": "Clc1[c]nccc1C1CC1 + [H]", "bond_dissociation_enthalpy_kcal_per_mol": 108.5}
{"substituent": "acetyl", "molecule": "CC(=O)c1ccncc1Cl", "product": "CC(=O)c1ccn[c]c1Cl + [H]", "bond_dissociation_enthalpy_kcal_per_mol": 108.6}
{"substituent": "chloro", "molecule": "Clc1ccncc1Cl", "product": "Clc1[c]nccc1Cl + [H]", "bond_dissociation_enthalpy_kcal_per_mol": 108.6}
{"substituent": "acetoxy", "molecule": "CC(=O)Oc1ccncc1Cl", "product": "CC(=O)Oc1ccn[c]c1Cl + [H]", "bond_dissociation_enthalpy_kcal_per_mol": 108.7}
{"substituent": "methoxycarbonyl", "molecule": "COC(=O)c1ccncc1Cl", "product": "COC(=O)c1ccn[c]c1Cl + [H]", "bond_dissociation_enthalpy_kcal_per_mol": 108.7}
{"substituent": "ethynyl", "molecule": "C#Cc1ccncc1Cl", "product": "C#Cc1ccn[c]c1Cl + [H]", "bond_dissociation_enthalpy_kcal_per_mol": 108.7}
{"substituent": "formyl", "molecule": "O=Cc1ccncc1Cl", "product": "O=Cc1ccn[c]c1Cl + [H]", "bond_dissociation_enthalpy_kcal_per_mol": 108.7}
{"substituent": "fluoro", "molecule": "Fc1ccncc1Cl", "product": "Fc1ccn[c]c1Cl + [H]", "bond_dissociation_enthalpy_kcal_per_mol": 108.8}
{"substituent": "methoxy", "molecule": "COc1ccncc1Cl", "product": "COc1ccn[c]c1Cl + [H]", "bond_dissociation_enthalpy_kcal_per_mol": 108.8}
{"substituent": "methylsulfonyl", "molecule": "CS(=O)(=O)c1ccncc1Cl", "product": "CS(=O)(=O)c1ccn[c]c1Cl + [H]", "bond_dissociation_enthalpy_kcal_per_mol": 108.9}
{"substituent": "carboxy", "molecule": "O=C(O)c1ccncc1Cl", "product": "O=C(O)c1ccn[c]c1Cl + [H]", "bond_dissociation_enthalpy_kcal_per_mol": 109.0}
{"substituent": "nitro", "molecule": "O=[N+]([O-])c1ccncc1Cl", "product": "O=[N+]([O-])c1ccn[c]c1Cl + [H]", "bond_dissociation_enthalpy_kcal_per_mol": 109.1}
{"substituent": "cyano", "molecule": "N#Cc1ccncc1Cl", "product": "N#Cc1ccn[c]c1Cl + [H]", "bond_dissociation_enthalpy_kcal_per_mol": 109.1}
{"substituent": "trifluoromethyl", "molecule": "FC(F)(F)c1ccncc1Cl", "product": "FC(F)(F)c1ccn[c]c1Cl + [H]", "bond_dissociation_enthalpy_kcal_per_mol": 109.2}

{"substituent": "methoxy", "molecule": "COc1cccc(OCS)c1", "product": "COc1cccc([O])c1 + [CH2]S", "bond_dissociation_enthalpy_kcal_per_mol": 58.7}
{"substituent": "cyclopropyl", "molecule": "SCOc1cccc(C2CC2)c1", "product": "[CH2]S + [O]c1cccc(C2CC2)c1", "bond_dissociation_enthalpy_kcal_per_mol": 59.0}
{"substituent": "methylthio", "molecule": "CSc1cccc(OCS)c1", "product": "CSc1cccc([O])c1 + [CH2]S", "bond_dissociation_enthalpy_kcal_per_mol": 59.3}
{"substituent": "dimethylamino", "molecule": "CN(C)c1cccc(OCS)c1", "product": "CN(C)c1cccc([O])c1 + [CH2]S", "bond_dissociation_enthalpy_kcal_per_mol": 59.3}
{"substituent": "hydroxy", "molecule": "Oc1cccc(OCS)c1", "product": "[O]c1cccc(O)c1 + [CH2]S", "bond_dissociation_enthalpy_kcal_per_mol": 59.4}
{"substituent": "amino", "molecule": "Nc1cccc(OCS)c1", "product": "Nc1cccc([O])c1 + [CH2]S", "bond_dissociation_enthalpy_kcal_per_mol": 59.4}
{"substituent": "aminomethyl", "molecule": "NCc1cccc(OCS)c1", "product": "NCc1cccc([O])c1 + [CH2]S", "bond_dissociation_enthalpy_kcal_per_mol": 59.5}
{"substituent": "methyl", "molecule": "Cc1cccc(OCS)c1", "product": "Cc1cccc([O])c1 + [CH2]S", "bond_dissociation_enthalpy_kcal_per_mol": 59.5}
{"substituent": "tert-butyl", "molecule": "CC(C)(C)c1cccc(OCS)c1", "product": "CC(C)(C)c1cccc([O])c1 + [CH2]S", "bond_dissociation_enthalpy_kcal_per_mol": 59.6}
{"substituent": "ethyl", "molecule": "CCc1cccc(OCS)c1", "product": "CCc1cccc([O])c1 + [CH2]S", "bond_dissociation_enthalpy_kcal_per_mol": 59.8}
{"substituent": "isopropyl", "molecule": "CC(C)c1cccc(OCS)c1", "product": "CC(C)c1cccc([O])c1 + [CH2]S", "bond_dissociation_enthalpy_kcal_per_mol": 59.8}
{"substituent": "H", "molecule": "SCOc1ccccc1", "product": "[CH2]S + [O]c1ccccc1", "bond_dissociation_enthalpy_kcal_per_mol": 60.0}
{"substituent": "mercapto", "molecule": "SCOc1cccc(S)c1", "product": "[CH2]S + [O]c1cccc(S)c1", "bond_dissociation_enthalpy_kcal_per_mol": 60.2}
{"substituent": "hydroxymethyl", "molecule": "OCc1cccc(OCS)c1", "product": "[O]c1cccc(CO)c1 + [CH2]S", "bond_dissociation_enthalpy_kcal_per_mol": 60.2}
{"substituent": "acetoxy", "molecule": "CC(=O)Oc1cccc(OCS)c1", "product": "CC(=O)Oc1cccc([O])c1 + [CH2]S", "bond_dissociation_enthalpy_kcal_per_mol": 60.5}
{"substituent": "phenyl", "molecule": "SCOc1cccc(-c2ccccc2)c1", "product": "[CH2]S + [O]c1cccc(-c2ccccc2)c1", "bond_dissociation_enthalpy_kcal_per_mol": 60.6}
{"substituent": "vinyl", "molecule": "C=Cc1cccc(OCS)c1", "product": "C=Cc1cccc([O])c1 + [CH2]S", "bond_dissociation_enthalpy_kcal_per_mol": 60.6}
{"substituent": "fluoro", "molecule": "Fc1cccc(OCS)c1", "product": "[O]c1cccc(F)c1 + [CH2]S", "bond_dissociation_enthalpy_kcal_per_mol": 60.7}
{"substituent": "benzyl", "molecule": "SCOc1cccc(Cc2ccccc2)c1", "product": "[CH2]S + [O]c1cccc(Cc2ccccc2)c1", "bond_dissociation_enthalpy_kcal_per_mol": 60.8}
{"substituent": "chloro", "molecule": "SCOc1cccc(Cl)c1", "product": "[CH2]S + [O]c1cccc(Cl)c1", "bond_dissociation_enthalpy_kcal_per_mol": 60.9}
{"substituent": "bromo", "molecule": "SCOc1cccc(Br)c1", "product": "[CH2]S + [O]c1cccc(Br)c1", "bond_dissociation_enthalpy_kcal_per_mol": 60.9}
{"substituent": "ethynyl", "molecule": "C#Cc1cccc(OCS)c1", "product": "C#Cc1cccc([O])c1 + [CH2]S", "bond_dissociation_enthalpy_kcal_per_mol": 61.0}
{"substituent": "acetyl", "molecule": "CC(=O)c1cccc(OCS)c1", "product": "CC(=O)c1cccc([O])c1 + [CH2]S", "bond_dissociation_enthalpy_kcal_per_mol": 61.3}
{"substituent": "carbamoyl", "molecule": "NC(=O)c1cccc(OCS)c1", "product": "NC(=O)c1cccc([O])c1 + [CH2]S", "bond_dissociation_enthalpy_kcal_per_mol": 61.3}
{"substituent": "acetamido", "molecule": "CC(=O)Nc1cccc(OCS)c1", "product": "CC(=O)Nc1cccc([O])c1 + [CH2]S", "bond_dissociation_enthalpy_kcal_per_mol": 61.3}
{"substituent": "methoxycarbonyl", "molecule": "COC(=O)c1cccc(OCS)c1", "product": "COC(=O)c1cccc([O])c1 + [CH2]S", "bond_dissociation_enthalpy_kcal_per_mol": 61.5}
{"substituent": "carboxy", "molecule": "O=C(O)c1cccc(OCS)c1", "product": "[O]c1cccc(C(=O)O)c1 + [CH2]S", "bond_dissociation_enthalpy_kcal_per_mol": 61.7}
{"substituent": "trifluoromethyl", "molecule": "FC(F)(F)c1cccc(OCS)c1", "product": "[O]c1cccc(C(F)(F)F)c1 + [CH2]S", "bond_dissociation_enthalpy_kcal_per_mol": 61.7}
{"substituent": "formyl", "molecule": "O=Cc1cccc(OCS)c1", "product": "[O]c1cccc(C=O)c1 + [CH2]S", "bond_dissociation_enthalpy_kcal_per_mol": 61.8}
{"substituent": "cyano", "molecule": "N#Cc1cccc(OCS)c1", "product": "N#Cc1cccc([O])c1 + [CH2]S", "bond_dissociation_enthalpy_kcal_per_mol": 62.6}
{"substituent": "nitro", "molecule": "O=[N+]([O-])c1cccc(OCS)c1", "product": "[O]c1cccc([N+](=O)[O-])c1 + [CH2]S", "bond_dissociation_enthalpy_kcal_per_mol": 63.0}
{"substituent": "methylsulfonyl", "molecule": "CS(=O)(=O)c1cccc(OCS)c1", "product": "CS(=O)(=O)c1cccc([O])c1 + [CH2]S", "bond_dissociation_enthalpy_kcal_per_mol": 63.1}

## Deprotonation enthalpy

{"substituent": "carboxy", "molecule": "O=C(O)CC(=O)Nc1cccc(O)c1", "product": "O=C(O)CC(=O)[N-]c1cccc(O)c1", "deprotonation_enthalpy_kcal_per_mol": 328.9}
{"substituent": "nitro", "molecule": "O=C(C[N+](=O)[O-])Nc1cccc(O)c1", "product": "O=C(C[N+](=O)[O-])[N-]c1cccc(O)c1", "deprotonation_enthalpy_kcal_per_mol": 333.2}
{"substituent": "methylsulfonyl", "molecule": "CS(=O)(=O)CC(=O)Nc1cccc(O)c1", "product": "CS(=O)(=O)CC(=O)[N-]c1cccc(O)c1", "deprotonation_enthalpy_kcal_per_mol": 335.4}
{"substituent": "cyano", "molecule": "N#CCC(=O)Nc1cccc(O)c1", "product": "N#CCC(=O)[N-]c1cccc(O)c1", "deprotonation_enthalpy_kcal_per_mol": 335.8}
{"substituent": "carbamoyl", "molecule": "NC(=O)CC(=O)Nc1cccc(O)c1", "product": "NC(=O)CC(=O)[N-]c1cccc(O)c1", "deprotonation_enthalpy_kcal_per_mol": 336.9}
{"substituent": "hydroxy", "molecule": "O=C(CO)Nc1cccc(O)c1", "product": "O=C(CO)[N-]c1cccc(O)c1", "deprotonation_enthalpy_kcal_per_mol": 337.7}
{"substituent": "trifluoromethyl", "molecule": "O=C(CC(F)(F)F)Nc1cccc(O)c1", "product": "O=C(CC(F)(F)F)[N-]c1cccc(O)c1", "deprotonation_enthalpy_kcal_per_mol": 337.8}
{"substituent": "hydroxymethyl", "molecule": "O=C(CCO)Nc1cccc(O)c1", "product": "O=C(CCO)[N-]c1cccc(O)c1", "deprotonation_enthalpy_kcal_per_mol": 339.0}
{"substituent": "formyl", "molecule": "O=CCC(=O)Nc1cccc(O)c1", "product": "O=CCC(=O)[N-]c1cccc(O)c1", "deprotonation_enthalpy_kcal_per_mol": 339.5}
{"substituent": "acetamido", "molecule": "CC(=O)NCC(=O)Nc1cccc(O)c1", "product": "CC(=O)NCC(=O)[N-]c1cccc(O)c1", "deprotonation_enthalpy_kcal_per_mol": 340.2}
{"substituent": "acetyl", "molecule": "CC(=O)CC(=O)Nc1cccc(O)c1", "product": "CC(=O)CC(=O)[N-]c1cccc(O)c1", "deprotonation_enthalpy_kcal_per_mol": 340.6}
{"substituent": "acetoxy", "molecule": "CC(=O)OCC(=O)Nc1cccc(O)c1", "product": "CC(=O)OCC(=O)[N-]c1cccc(O)c1", "deprotonation_enthalpy_kcal_per_mol": 341.0}
{"substituent": "bromo", "molecule": "O=C(CBr)Nc1cccc(O)c1", "product": "O=C(CBr)[N-]c1cccc(O)c1", "deprotonation_enthalpy_kcal_per_mol": 341.2}
{"substituent": "chloro", "molecule": "O=C(CCl)Nc1cccc(O)c1", "product": "O=C(CCl)[N-]c1cccc(O)c1", "deprotonation_enthalpy_kcal_per_mol": 342.2}
{"substituent": "methoxycarbonyl", "molecule": "COC(=O)CC(=O)Nc1cccc(O)c1", "product": "COC(=O)CC(=O)[N-]c1cccc(O)c1", "deprotonation_enthalpy_kcal_per_mol": 343.3}
{"substituent": "mercapto", "molecule": "O=C(CS)Nc1cccc(O)c1", "product": "O=C(CS)[N-]c1cccc(O)c1", "deprotonation_enthalpy_kcal_per_mol": 343.4}
{"substituent": "fluoro", "molecule": "O=C(CF)Nc1cccc(O)c1", "product": "O=C(CF)[N-]c1cccc(O)c1", "deprotonation_enthalpy_kcal_per_mol": 343.6}
{"substituent": "methylthio", "molecule": "CSCC(=O)Nc1cccc(O)c1", "product": "CSCC(=O)[N-]c1cccc(O)c1", "deprotonation_enthalpy_kcal_per_mol": 344.4}
{"substituent": "phenyl", "molecule": "O=C(Cc1ccccc1)Nc1cccc(O)c1", "product": "O=C(Cc1ccccc1)[N-]c1cccc(O)c1", "deprotonation_enthalpy_kcal_per_mol": 344.5}
{"substituent": "benzyl", "molecule": "O=C(CCc1ccccc1)Nc1cccc(O)c1", "product": "O=C(CCc1ccccc1)[N-]c1cccc(O)c1", "deprotonation_enthalpy_kcal_per_mol": 344.5}
{"substituent": "ethynyl", "molecule": "C#CCC(=O)Nc1cccc(O)c1", "product": "C#CCC(=O)[N-]c1cccc(O)c1", "deprotonation_enthalpy_kcal_per_mol": 344.7}
{"substituent": "vinyl", "molecule": "C=CCC(=O)Nc1cccc(O)c1", "product": "C=CCC(=O)[N-]c1cccc(O)c1", "deprotonation_enthalpy_kcal_per_mol": 344.9}
{"substituent": "tert-butyl", "molecule": "CC(C)(C)CC(=O)Nc1cccc(O)c1", "product": "CC(C)(C)CC(=O)[N-]c1cccc(O)c1", "deprotonation_enthalpy_kcal_per_mol": 345.1}
{"substituent": "amino", "molecule": "NCC(=O)Nc1cccc(O)c1", "product": "NCC(=O)[N-]c1cccc(O)c1", "deprotonation_enthalpy_kcal_per_mol": 345.4}
{"substituent": "isopropyl", "molecule": "CC(C)CC(=O)Nc1cccc(O)c1", "product": "CC(C)CC(=O)[N-]c1cccc(O)c1", "deprotonation_enthalpy_kcal_per_mol": 345.5}
{"substituent": "ethyl", "molecule": "CCCC(=O)Nc1cccc(O)c1", "product": "CCCC(=O)[N-]c1cccc(O)c1", "deprotonation_enthalpy_kcal_per_mol": 346.0}
{"substituent": "methoxy", "molecule": "COCC(=O)Nc1cccc(O)c1", "product": "COCC(=O)[N-]c1cccc(O)c1", "deprotonation_enthalpy_kcal_per_mol": 346.4}
{"substituent": "cyclopropyl", "molecule": "O=C(CC1CC1)Nc1cccc(O)c1", "product": "O=C(CC1CC1)[N-]c1cccc(O)c1", "deprotonation_enthalpy_kcal_per_mol": 346.5}
{"substituent": "methyl", "molecule": "CCC(=O)Nc1cccc(O)c1", "product": "CCC(=O)[N-]c1cccc(O)c1", "deprotonation_enthalpy_kcal_per_mol": 346.5}
{"substituent": "H", "molecule": "CC(=O)Nc1cccc(O)c1", "product": "CC(=O)[N-]c1cccc(O)c1", "deprotonation_enthalpy_kcal_per_mol": 346.6}
{"substituent": "aminomethyl", "molecule": "NCCC(=O)Nc1cccc(O)c1", "product": "NCCC(=O)[N-]c1cccc(O)c1", "deprotonation_enthalpy_kcal_per_mol": 347.6}
{"substituent": "dimethylamino", "molecule": "CN(C)CC(=O)Nc1cccc(O)c1", "product": "CN(C)CC(=O)[N-]c1cccc(O)c1", "deprotonation_enthalpy_kcal_per_mol": 348.5}